Bond dissociation enthalpy by substituent, computed (gas phase, 298.15 K, machine-learned potential, ±0.02 eV)

| substituent | molecule | product | bond dissociation enthalpy (eV) |
| --- | --- | --- | --- |
| H | CNC(=O)CN[N+](=O)[O-] | CN[C]=O + [CH2]N[N+](=O)[O-] | 3.557 |
| methoxy | COCNC(=O)CN[N+](=O)[O-] | COCN[C]=O + [CH2]N[N+](=O)[O-] | 3.568 |
| methoxycarbonyl | COC(=O)CNC(=O)CN[N+](=O)[O-] | COC(=O)CN[C]=O + [CH2]N[N+](=O)[O-] | 3.588 |
| amino | NCNC(=O)CN[N+](=O)[O-] | NCN[C]=O + [CH2]N[N+](=O)[O-] | 3.540 |
| methylsulfonyl | CS(=O)(=O)CNC(=O)CN[N+](=O)[O-] | CS(=O)(=O)CN[C]=O + [CH2]N[N+](=O)[O-] | 3.653 |
| formyl | O=CCNC(=O)CN[N+](=O)[O-] | O=[C]NCC=O + [CH2]N[N+](=O)[O-] | 3.585 |
| carboxy | O=C(O)CNC(=O)CN[N+](=O)[O-] | O=[C]NCC(=O)O + [CH2]N[N+](=O)[O-] | 3.585 |
| bromo | O=C(CN[N+](=O)[O-])NCBr | O=[C]NCBr + [CH2]N[N+](=O)[O-] | 3.534 |

| substituent | molecule | product | bond dissociation enthalpy (eV) |
| --- | --- | --- | --- |
| methoxy | COc1ccccc1C | COc1c[c]ccc1C + [H] | 4.883 |
| fluoro | Cc1ccccc1F | Cc1cc[c]cc1F + [H] | 4.909 |
| cyclopropyl | Cc1ccccc1C1CC1 | Cc1cc[c]cc1C1CC1 + [H] | 4.886 |
| H | toluene (Cc1ccccc1) | Cc1cc[c]cc1 + [H] | 4.896 |
| phenyl | Cc1ccccc1-c1ccccc1 | Cc1cc[c]cc1-c1ccccc1 + [H] | 4.891 |
| cyano | Cc1ccccc1C#N | Cc1cc[c]cc1C#N + [H] | 4.929 |
| carboxy | Cc1ccccc1C(=O)O | Cc1cc[c]cc1C(=O)O + [H] | 4.914 |
| bromo | Cc1ccccc1Br | Cc1cc[c]cc1Br + [H] | 4.903 |
| isopropyl | Cc1ccccc1C(C)C | Cc1cc[c]cc1C(C)C + [H] | 4.883 |
| dimethylamino | Cc1ccccc1N(C)C | Cc1cc[c]cc1N(C)C + [H] | 4.870 |
| methylsulfonyl | Cc1ccccc1S(C)(=O)=O | Cc1cc[c]cc1S(C)(=O)=O + [H] | 4.921 |
| methyl | Cc1ccccc1C | Cc1c[c]ccc1C + [H] | 4.889 |
| methoxycarbonyl | COC(=O)c1ccccc1C | COC(=O)c1c[c]ccc1C + [H] | 4.909 |
| carbamoyl | Cc1ccccc1C(N)=O | Cc1cc[c]cc1C(N)=O + [H] | 4.905 |
| acetoxy | CC(=O)Oc1ccccc1C | CC(=O)Oc1c[c]ccc1C + [H] | 4.909 |
| vinyl | C=Cc1ccccc1C | C=Cc1c[c]ccc1C + [H] | 4.891 |
| trifluoromethyl | Cc1ccccc1C(F)(F)F | Cc1cc[c]cc1C(F)(F)F + [H] | 4.924 |
| mercapto | Cc1ccccc1S | Cc1cc[c]cc1S + [H] | 4.898 |
| amino | Cc1ccccc1N | Cc1cc[c]cc1N + [H] | 4.884 |
| hydroxymethyl | Cc1ccccc1CO | Cc1cc[c]cc1CO + [H] | 4.898 |
| benzyl | Cc1ccccc1Cc1ccccc1 | Cc1cc[c]cc1Cc1ccccc1 + [H] | 4.893 |
| acetamido | CC(=O)Nc1ccccc1C | CC(=O)Nc1c[c]ccc1C + [H] | 4.889 |
| aminomethyl | Cc1ccccc1CN | Cc1cc[c]cc1CN + [H] | 4.892 |
| ethyl | CCc1ccccc1C | CCc1c[c]ccc1C + [H] | 4.887 |
| acetyl | CC(=O)c1ccccc1C | CC(=O)c1c[c]ccc1C + [H] | 4.906 |
| tert-butyl | Cc1ccccc1C(C)(C)C | Cc1cc[c]cc1C(C)(C)C + [H] | 4.881 |
| formyl | Cc1ccccc1C=O | Cc1cc[c]cc1C=O + [H] | 4.914 |
| chloro | Cc1ccccc1Cl | Cc1cc[c]cc1Cl + [H] | 4.906 |
| nitro | Cc1ccccc1[N+](=O)[O-] | Cc1cc[c]cc1[N+](=O)[O-] + [H] | 4.934 |
| methylthio | CSc1ccccc1C | CSc1c[c]ccc1C + [H] | 4.892 |
| hydroxy | Cc1ccccc1O | Cc1cc[c]cc1O + [H] | 4.895 |
| ethynyl | C#Cc1ccccc1C | C#Cc1c[c]ccc1C + [H] | 4.906 |

| substituent | molecule | product | bond dissociation enthalpy (eV) |
| --- | --- | --- | --- |
| carboxy | NCCSCC(=O)O | NCCS[CH]C(=O)O + [H] | 3.674 |
| cyclopropyl | NCCSCC1CC1 | NCCS[CH]C1CC1 + [H] | 3.974 |
| cyano | N#CCSCCN | N#C[CH]SCCN + [H] | 3.678 |
| isopropyl | CC(C)CSCCN | CC(C)[CH]SCCN + [H] | 4.023 |
| methyl | CCSCCN | C[CH]SCCN + [H] | 4.014 |
| acetamido | CC(=O)NCSCCN | CC(=O)N[CH]SCCN + [H] | 3.886 |
| ethynyl | C#CCSCCN | C#C[CH]SCCN + [H] | 3.576 |
| bromo | NCCSCBr | NCCS[CH]Br + [H] | 4.015 |
| carbamoyl | NCCSCC(N)=O | NCCS[CH]C(N)=O + [H] | 3.852 |
| 2-oxopropyl | CC(=O)CCSCCN | CC(=O)C[CH]SCCN + [H] | 4.027 |
| amino | NCCSCN | N[CH]SCCN + [H] | 3.848 |
| H | CSCCN | [CH2]SCCN + [H] | 4.066 |
| vinyl | C=CCSCCN | C=C[CH]SCCN + [H] | 3.604 |
| methoxycarbonyl | COC(=O)CSCCN | COC(=O)[CH]SCCN + [H] | 3.703 |
| formyl | NCCSCC=O | NCCS[CH]C=O + [H] | 3.557 |
| trifluoromethyl | NCCSCC(F)(F)F | NCCS[CH]C(F)(F)F + [H] | 4.095 |
| acetyl | CC(=O)CSCCN | CC(=O)[CH]SCCN + [H] | 3.678 |
| aminomethyl | NCCSCCN | NC[CH]SCCN + [H] | 4.053 |
| tert-butyl | CC(C)(C)CSCCN | CC(C)(C)[CH]SCCN + [H] | 4.027 |
| hydroxy | NCCSCO | NCCS[CH]O + [H] | 3.898 |
| hydroxymethyl | NCCSCCO | NCCS[CH]CO + [H] | 4.094 |
| phenyl | NCCSCc1ccccc1 | NCCS[CH]c1ccccc1 + [H] | 3.642 |
| methylsulfonyl | CS(=O)(=O)CSCCN | CS(=O)(=O)[CH]SCCN + [H] | 4.059 |
| methylthio | CSCSCCN | CS[CH]SCCN + [H] | 3.911 |
| benzyl | NCCSCCc1ccccc1 | NCCS[CH]Cc1ccccc1 + [H] | 4.009 |
| dimethylamino | CN(C)CSCCN | CN(C)[CH]SCCN + [H] | 3.874 |
| chloro | NCCSCCl | NCCS[CH]Cl + [H] | 3.988 |
| fluoro | NCCSCF | NCCS[CH]F + [H] | 4.176 |
| methoxy | COCSCCN | CO[CH]SCCN + [H] | 4.027 |
| acetoxy | CC(=O)OCSCCN | CC(=O)O[CH]SCCN + [H] | 4.147 |
| mercapto | NCCSCS | NCCS[CH]S + [H] | 3.921 |
| ethyl | CCCSCCN | CC[CH]SCCN + [H] | 4.000 |
| nitro | NCCSC[N+](=O)[O-] | NCCS[CH][N+](=O)[O-] + [H] | 3.872 |